## Bond dissociation enthalpy by substituent (computed, isolated molecules, 298.15 K, from a machine-learned potential, ±0.02 eV)

substituent,molecule,product,bond dissociation enthalpy (eV)
methoxymethyl,COCCCOC=O,COCCC[O] + [CH]=O,4.324
oxiranyl,O=COCCC1CO1,[CH]=O + [O]CCC1CO1,4.331
4-nitrophenyl,O=COCCc1ccc([N+](=O)[O-])cc1,[CH]=O + [O]CCc1ccc([N+](=O)[O-])cc1,4.335
4-chlorophenyl,O=COCCc1ccc(Cl)cc1,[CH]=O + [O]CCc1ccc(Cl)cc1,4.343
silyl,O=COCC[SiH3],[CH]=O + [O]CC[SiH3],4.390

substituent,molecule,product,bond dissociation enthalpy (eV)
methyl,Cc1cccc(C(N)=O)c1,Cc1cc[c]c(C(N)=O)c1 + [H],4.817
acetyl,CC(=O)c1cccc(C(N)=O)c1,CC(=O)c1cc[c]c(C(N)=O)c1 + [H],4.820
formyl,NC(=O)c1cccc(C=O)c1,NC(=O)c1[c]ccc(C=O)c1 + [H],4.831
hydroxy,NC(=O)c1cccc(O)c1,NC(=O)c1[c]ccc(O)c1 + [H],4.854
amino,NC(=O)c1cccc(N)c1,NC(=O)c1[c]ccc(N)c1 + [H],4.854

substituent,molecule,product,bond dissociation enthalpy (eV)
cyclopropyl,CC(C)CC(=O)c1cccc(C2CC2)c1,CC(C)CC(=O)c1c[c]cc(C2CC2)c1 + [H],4.879
isopropyl,CC(C)CC(=O)c1cccc(C(C)C)c1,CC(C)CC(=O)c1c[c]cc(C(C)C)c1 + [H],4.883
methyl,Cc1cccc(C(=O)CC(C)C)c1,Cc1c[c]cc(C(=O)CC(C)C)c1 + [H],4.885
H,CC(C)CC(=O)c1ccccc1,CC(C)CC(=O)c1c[c]ccc1 + [H],4.885
trifluoromethyl,CC(C)CC(=O)c1cccc(C(F)(F)F)c1,CC(C)CC(=O)c1c[c]cc(C(F)(F)F)c1 + [H],4.913